# Reaction enthalpies from bond strengths, computed (isolated molecules, 298.15 K, bond dissociation enthalpies in kcal/mol, from a machine-learned potential, ±0.6 kcal/mol)

COC(=O)N1CCOC(OC(C)=O)C1 + hydrogen ([H][H]) -> CC(=O)OC1CN(C=O)CCO1 + methanol (CO)
Broken: C-O in COC(=O)N1CCOC(OC(C)=O)C1 99.1, H-H in hydrogen ([H][H]) 104.1
Formed: C-H in CC(=O)OC1CN(C=O)CCO1 94.9, O-H in methanol (CO) 104.7
ΔH = 203.2 - 199.6 = 3.6 kcal/mol

CC(=O)OCCc1ccccc1 + hydrogen fluoride (F) -> CC(=O)OCCc1ccc(F)cc1 + hydrogen ([H][H])
Broken: C-H in CC(=O)OCCc1ccccc1 112.9, F-H in hydrogen fluoride (F) 136.3
Formed: C-F in CC(=O)OCCc1ccc(F)cc1 126.6, H-H in hydrogen ([H][H]) 104.1
ΔH = 249.2 - 230.7 = 18.5 kcal/mol

O=C(NCO)c1cccc([N+](=O)[O-])c1 + hydrogen fluoride (F) -> O=C(NCO)c1cccc(F)c1 + O=[NH+][O-]
Broken: C-N in O=C(NCO)c1cccc([N+](=O)[O-])c1 72.9, F-H in hydrogen fluoride (F) 136.3
Formed: C-F in O=C(NCO)c1cccc(F)c1 126.3, N-H in O=[NH+][O-] 70.4
ΔH = 209.2 - 196.7 = 12.5 kcal/mol